Distorted molecules, calculated positions (Å), displacements from the relaxed shape (Å), forces (kJ/mol/Å, ±0.9) and work on the way back, half of force times distance (kJ/mol). Atoms in the order of the SMILES, hydrogens last

C/C=C/C=C\C=C\C(C)(C)C

atom	x (Å)	y (Å)	z (Å)	dx (Å)	dy (Å)	dz (Å)	Fx (kJ/mol/Å)	Fy (kJ/mol/Å)	Fz (kJ/mol/Å)	work (kJ/mol)
C1	-1.638	1.845	4.582	0.181	0.052	0.079	-723.9	309.5	-1718.4	125.3
C2	-0.657	2.163	3.284	0.100	-0.097	-0.279	-517.3	1331.0	2447.6	431.9
C3	-0.487	1.545	2.365	-0.061	-0.096	-0.054	667.6	-434.0	-1352.7	-37.0
C4	0.624	2.157	1.701	0.012	0.030	0.170	152.5	-303.0	-844.9	75.4
C5	0.919	1.528	0.373	-0.081	-0.035	0.004	71.8	260.9	381.0	6.7
C6	0.539	0.325	-0.261	0.087	-0.032	-0.038	-338.8	-125.0	71.3	14.1
C7	0.934	-0.122	-1.480	0.038	0.017	-0.091	199.1	-8.5	177.5	4.4
C8	0.500	-1.441	-2.060	0.090	-0.068	0.037	117.7	409.1	-179.7	11.9
C9	-0.115	-0.929	-3.298	-0.022	0.037	0.189	471.2	-142.1	-657.7	70.0
C10	-0.614	-1.915	-1.371	0.095	0.163	-0.029	-727.2	-483.4	-47.7	73.2
C11	1.675	-2.330	-2.281	0.080	0.001	-0.020	-242.5	-214.5	-181.4	8.0
H12	-2.631	2.553	4.554	-0.040	0.001	-0.075	268.5	-33.3	19.6	6.1
H13	-2.523	1.001	4.200	-0.232	0.119	0.061	258.9	110.1	47.6	22.0
H14	-1.610	1.589	5.411	-0.205	-0.004	-0.082	250.8	-373.2	1336.6	79.8
H15	-0.142	3.192	3.689	0.082	0.027	-0.144	-73.9	-249.3	-168.6	-5.7
H16	-0.964	0.744	2.151	-0.007	0.009	0.003	-247.5	-513.0	-186.7	1.7
H17	1.108	3.148	1.854	-0.006	0.113	0.007	-77.0	-112.5	41.6	6.0
H18	1.687	1.988	-0.175	-0.107	-0.058	0.014	108.9	96.5	-55.4	9.0
H19	-0.401	-0.190	0.222	-0.057	-0.038	-0.081	197.7	60.7	-92.0	3.1
H20	1.838	0.292	-1.974	0.140	-0.101	-0.078	-76.1	13.7	28.2	7.1
H21	-0.813	-0.227	-3.257	0.140	0.075	0.151	-306.5	260.8	82.0	5.5
H22	0.657	-0.424	-4.168	-0.030	0.024	-0.121	-112.3	-79.0	263.3	15.2
H23	-0.396	-1.696	-4.022	-0.007	0.153	0.034	-72.6	-58.0	51.0	3.3
H24	-1.686	-1.467	-1.304	-0.110	-0.038	-0.082	230.0	61.0	-32.4	12.5
H25	-1.095	-2.933	-1.840	-0.070	0.032	0.053	129.3	180.1	-41.8	2.8
H26	-0.574	-2.461	-0.525	-0.196	-0.064	-0.172	129.5	-72.1	376.3	42.7
H27	2.476	-1.902	-2.787	0.060	-0.056	0.005	106.1	114.8	-109.3	0.3
H28	1.338	-3.253	-2.899	0.042	-0.042	-0.066	62.2	121.5	122.4	5.3
H29	2.023	-2.556	-1.346	0.058	0.103	-0.056	93.9	-129.1	222.4	10.2

Sum of the work: 1010.7 kJ/mol. Energy above the relaxed shape: 1014.8 kJ/mol

O=C(CO)Cc1ccc(F)cc1

atom	x (Å)	y (Å)	z (Å)	dx (Å)	dy (Å)	dz (Å)	Fx (kJ/mol/Å)	Fy (kJ/mol/Å)	Fz (kJ/mol/Å)	work (kJ/mol)
O1	-1.303	2.482	0.020	0.010	-0.002	-0.010	-32.7	54.3	21.7	0.3
C2	-1.256	1.486	-0.652	-0.031	0.010	-0.015	117.7	-135.1	-20.5	2.3
C3	-2.460	0.591	-0.856	-0.016	-0.026	0.013	23.6	116.1	59.0	1.3
O4	-3.543	1.083	-0.113	0.008	-0.013	0.054	-62.5	-159.4	-94.7	1.8
C5	0.086	0.991	-1.243	0.001	-0.013	-0.020	-77.6	-24.7	45.4	0.3
C6	0.779	0.017	-0.271	0.035	-0.016	-0.003	-137.2	254.7	-71.7	4.3
C7	1.094	0.465	0.992	-0.046	0.001	-0.008	168.1	-89.6	189.0	4.7
C8	1.742	-0.417	1.912	0.007	-0.003	0.017	-63.7	114.9	-31.8	0.7
C9	1.921	-1.732	1.509	-0.005	-0.004	0.004	-79.8	12.2	-131.6	0.1
F10	2.470	-2.563	2.367	-0.032	0.018	0.001	55.4	-85.8	68.1	1.6
C11	1.509	-2.235	0.247	-0.036	-0.045	-0.014	-21.1	464.3	99.2	10.8
C12	0.967	-1.259	-0.660	0.018	0.038	-0.036	82.6	-318.9	142.7	7.9
H13	-2.206	-0.412	-0.558	-0.001	-0.003	0.010	13.4	-47.6	22.0	-0.2
H14	-2.611	0.577	-1.927	0.028	-0.023	0.021	-51.2	0.6	-44.0	1.2
H15	-3.272	1.896	0.265	-0.014	-0.021	0.015	53.1	126.1	54.3	1.3
H16	0.655	1.894	-1.391	-0.060	0.016	-0.012	41.3	12.2	-20.2	1.0
H17	-0.102	0.472	-2.188	-0.012	-0.043	-0.007	12.9	19.8	5.3	0.5
H18	0.982	1.487	1.328	0.008	-0.007	0.041	-30.0	6.4	-34.3	0.8
H19	2.065	-0.048	2.920	0.017	0.047	0.041	-34.7	-60.5	-113.4	4.0
H20	1.699	-3.200	-0.001	-0.016	0.023	0.002	32.1	-252.6	-69.3	3.2
H21	0.624	-1.611	-1.600	-0.023	0.033	0.003	-9.6	-7.3	-75.0	0.1

Sum of the work: 48.2 kJ/mol. Energy above the relaxed shape: 48.0 kJ/mol

CON[C@@H](CO)C(=O)O

atom	x (Å)	y (Å)	z (Å)	dx (Å)	dy (Å)	dz (Å)	Fx (kJ/mol/Å)	Fy (kJ/mol/Å)	Fz (kJ/mol/Å)	work (kJ/mol)
C1	-0.070	-1.794	-2.100	-0.027	-0.020	-0.007	316.1	212.7	-43.8	6.2
O2	-0.592	-0.538	-1.694	0.043	0.020	-0.023	-151.8	-53.7	-33.4	3.4
N3	0.303	0.166	-0.896	-0.007	0.014	-0.028	72.9	122.3	50.6	0.1
C4	-0.441	0.628	0.321	-0.021	0.006	0.019	88.8	111.2	-26.0	0.8
C5	-0.426	-0.493	1.382	-0.005	-0.010	0.034	28.3	-58.8	-235.7	3.8
O6	0.929	-0.837	1.708	0.027	-0.017	0.004	-184.4	20.2	132.8	2.4
C7	0.354	1.952	0.851	0.093	0.077	0.049	-410.8	-433.1	-49.1	37.0
O8	1.122	2.494	0.148	0.016	0.012	-0.051	137.3	170.4	30.9	-1.3
O9	-0.215	2.262	2.064	0.007	-0.003	0.072	100.5	-54.0	-174.4	5.8
H10	0.296	-2.353	-1.243	0.061	0.036	-0.007	-10.8	-20.5	-3.8	0.7
H11	0.826	-1.526	-2.797	-0.013	0.063	-0.091	-123.1	-92.9	104.8	6.9
H12	-0.802	-2.279	-2.667	0.000	0.003	0.015	-113.5	-70.2	-57.5	0.5
H13	0.609	0.985	-1.485	0.020	0.027	-0.067	-50.2	-91.9	109.1	5.4
H14	-1.492	0.938	0.032	-0.040	0.049	-0.010	100.3	-28.5	45.1	2.9
H15	-0.960	-0.197	2.235	-0.032	-0.042	-0.015	-24.6	47.6	127.1	1.6
H16	-1.039	-1.331	0.929	-0.083	0.010	-0.003	94.5	40.5	41.8	3.8
H17	1.386	-0.877	0.895	0.005	0.043	0.021	69.8	-7.5	-142.9	1.5
H18	0.266	3.040	2.248	0.010	-0.029	0.017	60.8	186.5	124.5	1.3

Sum of the work: 82.9 kJ/mol. Energy above the relaxed shape: 86.2 kJ/mol

C=C[C@@H](CC(=O)O)C[C@@H](C=C)C(F)(F)F

atom	x (Å)	y (Å)	z (Å)	dx (Å)	dy (Å)	dz (Å)	Fx (kJ/mol/Å)	Fy (kJ/mol/Å)	Fz (kJ/mol/Å)	work (kJ/mol)
C1	1.399	-2.758	-0.844	0.000	0.000	0.000	1.9	-3.5	1.6	0.0
C2	1.387	-1.537	-0.311	0.000	0.000	0.000	1.3	1.8	1.3	0.0
C3	0.490	-0.397	-0.707	0.000	0.000	0.000	0.9	-1.0	0.9	0.0
C4	-0.197	-0.636	-2.044	0.000	0.000	0.000	0.6	-0.6	0.9	0.0
C5	-0.825	0.607	-2.609	0.000	0.000	0.000	-0.3	3.8	0.1	0.0
O6	-0.648	1.733	-2.219	0.000	0.000	0.000	-1.0	-3.4	-2.1	0.0
O7	-1.620	0.324	-3.659	0.000	0.000	0.000	0.2	0.3	0.9	0.0
C8	-0.567	-0.125	0.376	0.000	0.000	0.000	-22.3	-35.7	-4.2	0.0
C9	0.005	0.206	1.753	0.000	0.000	0.000	-74.5	-68.3	-80.8	0.0
C10	0.680	1.506	1.761	-0.056	-0.015	-0.092	265.7	-67.0	550.1	32.2
C11	0.713	2.491	0.941	0.000	0.000	0.000	-56.5	171.7	-256.7	0.0
C12	-1.102	0.170	2.789	0.000	0.000	0.000	-7.3	4.6	9.7	0.0
F13	-1.673	-1.043	2.855	0.000	0.000	0.000	6.8	4.2	-3.1	0.0
F14	-0.640	0.445	4.015	0.000	0.000	0.000	0.5	-0.4	-2.5	0.0
F15	-2.076	1.046	2.526	0.000	0.000	0.000	0.7	0.0	-1.4	0.0
H16	2.078	-3.515	-0.477	0.000	0.000	0.000	-1.3	2.0	-1.0	0.0
H17	0.742	-3.046	-1.653	0.000	0.000	0.000	-0.7	0.5	-1.0	0.0
H18	2.082	-1.325	0.494	0.000	0.000	0.000	-0.8	-0.8	-0.9	0.0
H19	1.112	0.494	-0.809	0.000	0.000	0.000	0.3	0.3	-0.9	0.0
H20	-0.966	-1.407	-1.977	0.000	0.000	0.000	-0.1	0.3	0.4	0.0
H21	0.522	-0.984	-2.789	0.000	0.000	0.000	-0.1	0.0	-0.6	0.0
H22	-1.957	1.170	-3.981	0.000	0.000	0.000	0.0	-0.2	0.0	0.0
H23	-1.189	-1.019	0.466	0.000	0.000	0.000	-2.5	-0.8	-6.6	0.0
H24	-1.213	0.692	0.053	0.000	0.000	0.000	0.9	0.3	1.5	0.0
H25	0.680	-0.593	2.069	0.000	0.000	0.000	9.3	13.7	-0.3	0.0
H26	1.301	1.666	2.765	0.000	0.000	0.000	-124.8	-35.0	-199.9	0.0
H27	1.259	3.407	1.113	0.000	0.000	0.000	0.2	-14.4	14.6	0.0
H28	0.167	2.410	0.011	0.000	0.000	0.000	2.8	27.7	-19.9	0.0

Sum of the work: 32.2 kJ/mol. Energy above the relaxed shape: 34.3 kJ/mol

C#CCC[C@@H](N=O)NC(C)=O

atom	x (Å)	y (Å)	z (Å)	dx (Å)	dy (Å)	dz (Å)	Fx (kJ/mol/Å)	Fy (kJ/mol/Å)	Fz (kJ/mol/Å)	work (kJ/mol)
C1	2.590	-3.528	-0.318	0.124	-0.025	-0.078	117.9	-221.5	-82.0	-13.3
C2	2.107	-2.525	-0.025	0.149	-0.090	-0.015	-512.9	798.4	119.0	75.0
C3	1.312	-1.163	0.123	-0.024	-0.028	-0.104	87.5	-202.0	106.0	3.7
C4	0.878	-0.463	-1.159	-0.098	-0.019	-0.071	966.5	768.2	871.2	85.6
C5	0.195	0.873	-0.869	-0.120	-0.036	-0.028	761.7	80.4	-202.1	44.3
N6	0.317	1.457	-2.231	0.101	-0.097	-0.043	-543.2	222.9	-34.7	37.5
O7	-0.862	1.903	-2.581	0.050	0.145	-0.020	401.7	-142.9	60.3	0.9
N8	-0.879	1.040	-0.178	0.074	0.205	0.005	-849.8	-365.9	-1064.8	71.6
C9	-0.987	1.157	1.016	0.090	-0.004	-0.122	-58.0	170.6	1277.9	80.9
C10	-2.374	1.154	1.604	0.115	-0.104	-0.051	-351.3	280.9	-12.0	34.5
O11	-0.074	1.457	1.897	0.032	0.128	0.043	-151.8	-114.6	-329.3	16.8
H12	3.014	-4.414	-0.285	0.099	0.032	0.147	171.4	-340.4	-32.6	-0.6
H13	1.905	-0.594	0.797	-0.104	-0.092	-0.009	177.0	133.9	-53.8	15.1
H14	0.579	-1.085	0.949	0.139	0.181	0.115	-98.3	-154.5	-84.9	25.7
H15	1.845	-0.210	-1.768	-0.028	0.084	-0.079	-156.6	-19.0	115.9	3.2
H16	0.428	-0.945	-1.717	0.134	0.128	-0.054	-792.2	-837.3	-881.8	82.9
H17	0.816	1.465	-0.179	-0.168	-0.080	0.080	168.2	-2.8	-76.3	17.1
H18	-1.848	0.655	-0.944	-0.084	-0.235	-0.166	293.2	170.6	340.5	60.6
H19	-2.796	0.611	2.407	-0.175	0.094	-0.032	164.1	-128.2	164.9	23.0
H20	-2.543	2.236	2.023	0.081	-0.006	-0.077	39.5	-169.0	-96.7	-5.8
H21	-3.350	0.921	1.053	-0.113	-0.180	0.171	165.6	72.3	-105.0	24.8

Sum of the work: 683.6 kJ/mol. Energy above the relaxed shape: 666.9 kJ/mol